## Computed conformers of C(=C\c1csnn1)/c1cccnc1 (isolated molecules, atoms numbered as in the SMILES, hydrogens last, from a machine-learned potential, ±0.4 kJ/mol)

conformer,shape,energy above the lowest (kJ/mol)
1,C1-C2-C3-C4 -180°; C2-C1-C8-C9 0°,0.00
2,C1-C2-C3-C4 179°; C2-C1-C8-C9 -179°,0.70
3,C1-C2-C3-C4 2°; C2-C1-C8-C9 3°,2.59